## Computed proton affinities (isolated molecules, 298.15 K, machine-learned potential, ±0.5 kcal/mol)

### Cc1cccnc1O

| ion formed | atom | proton affinity (kcal/mol) |
| --- | --- | --- |
| Cc1ccc[nH+]c1O | N | 221.2 |
| Cc1cccnc1[OH2+] | O | 178.1 |

### Cc1ncccc1C=O

| ion formed | atom | proton affinity (kcal/mol) |
| --- | --- | --- |
| Cc1[nH+]cccc1C=O | N | 220.8 |
| Cc1ncccc1C=[OH+] | O | 197.0 |

### Cc1ncccc1CN

| ion formed | atom | proton affinity (kcal/mol) |
| --- | --- | --- |
| Cc1[nH+]cccc1CN | N | 231.2 |
| Cc1ncccc1C[NH3+] | N | 217.2 |

### Cc1ncccc1O

| ion formed | atom | proton affinity (kcal/mol) |
| --- | --- | --- |
| Cc1[nH+]cccc1O | N | 227.0 |
| Cc1ncccc1[OH2+] | O | 173.6 |

### Fc1cccnc1Br

| ion formed | atom | proton affinity (kcal/mol) |
| --- | --- | --- |
| Fc1ccc[nH+]c1Br | N | 211.5 |

### Fc1cccnc1Cl

| ion formed | atom | proton affinity (kcal/mol) |
| --- | --- | --- |
| Fc1ccc[nH+]c1Cl | N | 210.2 |